Relaxed molecules, computed positions (Å). Atoms in no particular order

atom	x (Å)	y (Å)	z (Å)
H1	1.126	-1.129	-1.851
H2	1.380	-1.345	0.607
F3	0.982	-3.051	-1.368
N4	-0.924	0.213	2.956
O5	1.416	0.995	-0.658
H6	-0.443	2.644	1.154
C7	0.378	-1.428	0.190
C8	0.493	-1.791	-1.269
C9	-0.333	2.439	0.088
F10	-0.748	-1.796	-1.838
H11	-1.336	2.408	-0.339
C12	-0.705	0.054	1.832
H13	-1.349	-0.175	-0.120
H14	-0.140	-2.246	0.688
C15	0.349	1.117	-0.109
C16	-0.394	-0.128	0.413
H17	0.250	3.222	-0.383

Bonds of each atom but hydrogen, with their lengths:
F3: C8 1.355
N4: C12 1.156
O5: C15 1.206
C7: H2 1.088, C8 1.508, H14 1.089, C16 1.528
C8: H1 1.085, F3 1.355, C7 1.508, F10 1.365
C9: H6 1.091, H11 1.091, C15 1.501, H17 1.084
F10: C8 1.365
C12: N4 1.156, C16 1.464
C15: O5 1.206, C9 1.501, C16 1.541
C16: C7 1.528, C12 1.464, H13 1.095, C15 1.541

Double bond: O5=C15
Triple bond: N4#C12

SMILES: CC(=O)[C@H](C#N)CC(F)F

Atoms in the order of the SMILES: C9, C15, O5, C16, C12, N4, C7, C8, F10, F3

atom	x (Å)	y (Å)	z (Å)
H1	1.240	1.403	3.029
C2	3.225	0.611	2.896
H3	5.562	-0.595	3.701
H4	-4.387	0.769	-1.337
H5	2.109	-0.941	-0.448
F6	-6.057	0.599	-4.572
C7	5.542	-0.347	2.642
H8	-2.399	0.953	0.038
H9	6.035	-1.147	2.094
C10	2.406	-0.499	0.493
C11	1.493	0.262	1.231
H12	6.129	0.562	2.506
F13	-6.480	0.778	-2.467
C14	0.118	0.500	0.801
C15	3.700	-0.699	0.952
C16	-0.483	0.006	-0.299
H17	-0.469	1.143	1.450
C18	-1.853	0.298	-0.634
C19	1.930	0.813	2.440
F20	-6.689	-1.125	-3.456
C21	-5.932	-0.019	-3.387
H22	-4.042	-1.005	-3.819
H23	3.534	1.046	3.838
H24	0.059	-0.647	-0.975
C25	-2.486	-0.194	-1.720
C26	4.133	-0.148	2.159
H27	4.386	-1.294	0.365
C28	-3.863	0.118	-2.025
C29	-4.512	-0.351	-3.097
H30	-1.953	-0.850	-2.400

Bonds of each atom but hydrogen, with their lengths:
C2: C19 1.388, H23 1.083, C26 1.394
F6: C21 1.342
C7: H3 1.088, H9 1.088, H12 1.091, C26 1.503
C10: H5 1.081, C11 1.399, C15 1.387
C11: C10 1.399, C14 1.460, C19 1.399
F13: C21 1.335
C14: C11 1.460, C16 1.347, H17 1.086
C15: C10 1.387, C26 1.396, H27 1.081
C16: C14 1.347, C18 1.440, H24 1.085
C18: H8 1.086, C16 1.440, C25 1.350
C19: H1 1.082, C2 1.388, C11 1.399
F20: C21 1.342
C21: F6 1.342, F13 1.335, F20 1.342, C29 1.487
C25: C18 1.350, C28 1.444, H30 1.085
C26: C2 1.394, C7 1.503, C15 1.396
C28: H4 1.082, C25 1.444, C29 1.338
C29: C21 1.487, H22 1.082, C28 1.338

Double bonds: C14=C16, C18=C25, C28=C29
Aromatic bonds: C2:C19, C2:C26, C10:C11, C10:C15, C11:C19, C15:C26

SMILES: Cc1ccc(/C=C/C=C/C=C/C(F)(F)F)cc1

Atoms in the order of the SMILES: C7, C26, C15, C10, C11, C14, C16, C18, C25, C28, C29, C21, F20, F6, F13, C19, C2